**Vibrations, computed (gas phase, harmonic)**

CO[C@@H]1CCNC[C@@H]1/C=N/O, C7H14N2O2:

Harmonic vibrations (cm^-1): 66, 81, 121, 144, 164, 227, 242, 266, 290, 338, 389, 396, 416, 476, 517, 524, 606, 662, 802, 860, 901, 920, 934, 958, 987, 993, 1041, 1064, 1087, 1142, 1162, 1169, 1185, 1192, 1202, 1231, 1265, 1269, 1292, 1308, 1338, 1346, 1357, 1383, 1412, 1426, 1455, 1480, 1484, 1496, 1502, 1504, 1515, 1524, 1700, 2933, 2936, 2949, 2998, 3059, 3068, 3076, 3089, 3093, 3110, 3138, 3149, 3544, 3847
Zero-point energy: 137.0 kcal/mol
Entropy at 298.15 K (vibrations below 60 cm^-1 counted as 60): 433.2 J/(mol K)
Rotational constants (GHz): 1.330, 0.899, 0.639

C/C=C\C(=O)OCCC(C)=O, C8H12O3:

Harmonic vibrations (cm^-1): 26, 40, 50, 68, 103, 112, 116, 183, 198, 276, 320, 355, 399, 436, 476, 539, 612, 669, 731, 769, 835, 860, 899, 933, 957, 959, 1005, 1050, 1076, 1104, 1121, 1131, 1193, 1224, 1256, 1280, 1336, 1347, 1398, 1403, 1429, 1455, 1467, 1476, 1487, 1487, 1500, 1506, 1703, 1770, 1772, 3039, 3041, 3047, 3093, 3093, 3103, 3116, 3145, 3165, 3167, 3187, 3204
Zero-point energy: 119.1 kcal/mol
Entropy at 298.15 K (vibrations below 60 cm^-1 counted as 60): 475.9 J/(mol K)
Rotational constants (GHz): 2.980, 0.416, 0.393

C#CN1CCN(C2CC2)CC1, C9H14N2:

Harmonic vibrations (cm^-1): 59, 96, 135, 143, 196, 258, 269, 314, 394, 433, 455, 459, 478, 515, 575, 585, 663, 762, 775, 809, 839, 868, 898, 944, 1006, 1014, 1032, 1050, 1075, 1078, 1090, 1140, 1140, 1178, 1184, 1202, 1222, 1225, 1245, 1247, 1306, 1312, 1351, 1364, 1396, 1408, 1416, 1436, 1460, 1490, 1494, 1500, 1508, 1514, 2188, 2945, 2948, 2995, 2996, 3061, 3088, 3089, 3112, 3113, 3150, 3154, 3240, 3251, 3473
Zero-point energy: 137.0 kcal/mol
Entropy at 298.15 K (vibrations below 60 cm^-1 counted as 60): 418.2 J/(mol K)
Rotational constants (GHz): 3.650, 0.564, 0.514

C=C[C@@H]1CCCC[C@@]1(S)C(C)(C)C, C12H22S:

Harmonic vibrations (cm^-1): 90, 111, 120, 159, 188, 209, 229, 245, 256, 279, 297, 310, 313, 322, 344, 359, 367, 385, 414, 429, 446, 492, 546, 552, 605, 687, 763, 795, 865, 870, 874, 906, 929, 933, 950, 953, 965, 972, 1002, 1030, 1037, 1042, 1058, 1085, 1094, 1116, 1144, 1156, 1189, 1231, 1252, 1260, 1263, 1281, 1298, 1310, 1327, 1347, 1370, 1376, 1384, 1395, 1401, 1405, 1431, 1462, 1476, 1493, 1495, 1496, 1499, 1501, 1511, 1517, 1520, 1529, 1684, 2732, 3018, 3020, 3023, 3031, 3034, 3034, 3036, 3041, 3073, 3078, 3085, 3102, 3103, 3108, 3113, 3122, 3124, 3134, 3152, 3155, 3228
Zero-point energy: 198.1 kcal/mol
Entropy at 298.15 K (vibrations below 60 cm^-1 counted as 60): 480.6 J/(mol K)
Rotational constants (GHz): 0.816, 0.688, 0.545

C[S@@](=O)[C@@H](O)[C@@H](O)CC(F)(F)F, C5H9F3O3S:

Harmonic vibrations (cm^-1): 34, 45, 88, 100, 135, 170, 195, 218, 258, 289, 312, 320, 354, 359, 378, 424, 505, 515, 541, 570, 630, 682, 712, 764, 852, 886, 952, 967, 986, 1044, 1092, 1102, 1120, 1166, 1195, 1219, 1254, 1289, 1302, 1319, 1333, 1369, 1414, 1431, 1452, 1458, 1460, 1470, 3019, 3049, 3072, 3097, 3155, 3155, 3173, 3758, 3848
Zero-point energy: 95.9 kcal/mol
Entropy at 298.15 K (vibrations below 60 cm^-1 counted as 60): 476.3 J/(mol K)
Rotational constants (GHz): 1.535, 0.435, 0.387

C[S@@](=O)[C@H](O)[C@H](O)CC(F)(F)F, C5H9F3O3S:

Harmonic vibrations (cm^-1): 38, 57, 65, 128, 161, 187, 207, 237, 269, 298, 325, 342, 365, 379, 474, 506, 519, 540, 550, 618, 677, 713, 727, 765, 849, 865, 955, 968, 976, 1058, 1080, 1106, 1119, 1142, 1202, 1252, 1274, 1285, 1298, 1329, 1339, 1381, 1420, 1445, 1455, 1465, 1487, 1495, 3052, 3076, 3084, 3101, 3137, 3156, 3179, 3577, 3726
Zero-point energy: 96.5 kcal/mol
Entropy at 298.15 K (vibrations below 60 cm^-1 counted as 60): 467.0 J/(mol K)
Rotational constants (GHz): 1.320, 0.520, 0.480